## Electron affinities of radicals (calculated, isolated molecules, 298.15 K, from a machine-learned potential, ±0.5 kcal/mol)

radical,anion,electron affinity (kcal/mol)
COC(=O)[CH]OCSC,COC(=O)[CH-]OCSC,36.1